Computed geometry (isolated molecules, Å, at the energy minimum)

50
C16H29N3O2
N -0.69 1.97 -0.33
H 3.68 -1.01 1.82
C 1.22 2.31 2.04
C -2.36 -3.37 -3.26
H 3.73 0.08 0.45
C -1.25 2.10 2.53
C 0.18 2.24 -1.44
H 2.21 2.34 2.49
H 0.20 3.20 3.69
O 1.42 2.67 -0.95
N 1.86 -0.10 1.45
C 0.14 2.27 3.12
H 2.19 0.77 -0.89
H -1.99 2.03 3.33
H -0.00 -0.98 -3.18
H -2.36 -1.29 -3.82
C 1.46 -0.62 2.75
H 0.38 -0.71 2.83
H -2.29 0.78 1.17
H 1.83 -0.01 3.58
C -1.71 -2.16 -3.91
H 0.34 1.47 3.84
C -2.22 -3.08 -1.76
H -0.17 -2.74 -1.04
H 1.10 3.23 1.47
H 0.29 -2.71 -3.33
H -3.07 -2.50 -1.41
H -1.82 -4.27 -3.53
C -0.46 -1.96 -3.06
C -1.23 -0.89 -0.94
C -0.94 -2.22 -1.61
H -1.62 1.74 -0.67
H -1.21 -0.05 2.26
H -1.50 2.97 1.93
H 3.73 0.72 2.11
C 3.32 -0.06 1.45
H 0.58 -0.98 0.03
H -2.16 -3.99 -1.16
C 2.02 1.63 -0.23
C -0.27 0.88 0.53
H -3.40 -3.51 -3.55
C -1.32 0.86 1.66
H -1.48 -2.31 -4.97
H 2.98 2.02 0.10
O -2.27 -0.27 -1.16
H 0.34 1.36 -2.09
C 1.20 1.16 1.01
H 1.88 -1.62 2.85
H -0.25 3.04 -2.04
N -0.24 -0.41 -0.16
SMILES: CN(C)[C@]12CCCC[C@@]1(NC(=O)C1CCCC1)NCOC2

18
C5H7N5S
H -0.27 2.14 -0.63
H 1.58 0.39 -2.45
N 0.61 -0.86 2.08
H 0.60 1.81 0.88
H 0.69 -1.13 -2.25
H 1.50 2.15 -0.60
C 0.64 0.19 -0.54
C 0.68 -0.06 -2.04
C -0.56 -0.90 1.36
N 0.42 -1.30 3.28
C 0.61 1.67 -0.20
H 1.49 -0.29 -0.06
C -1.73 -0.37 -0.59
N -0.55 -0.49 0.04
N -2.72 -0.25 -1.18
S -1.16 -1.73 3.46
N -1.64 -1.35 1.96
H -0.19 0.38 -2.53
SMILES: CC(C)N(C#N)c1nnsn1

16
C6H7NOS
H 1.76 -1.09 1.55
O 0.99 2.96 -0.24
H -1.90 0.26 -1.39
H -0.10 2.30 -1.85
N 0.88 0.44 0.48
H -1.81 -2.10 -0.62
C -1.05 -1.39 -0.31
C -1.10 -0.08 -0.74
H 1.47 2.32 0.30
C -0.11 2.26 -0.75
H -1.04 2.73 -0.42
S 0.05 -3.46 1.07
C 0.93 -0.83 0.90
C -0.01 -1.79 0.53
C -0.11 0.81 -0.32
H 1.16 -3.33 1.82
SMILES: OCc1ccc(S)cn1